Computed reaction energies (isolated molecules, 298.15 K, from a machine-learned potential, ±0.04 eV)

| reaction | type | ΔH (eV) |
| --- | --- | --- |
| NCc1ccccc1C(=O)Nc1cn[nH]n1 + water (O) = NCc1ccccc1C(=O)O + Nc1cn[nH]n1 | hydrolysis of the C(=O)-N bond | 0.250 |
| NCc1ccccc1C(=O)Nc1cn[nH]n1 + chlorine (ClCl) = NCc1c(Cl)cccc1C(=O)Nc1cn[nH]n1 + hydrogen chloride (Cl) | chlorination of the aromatic ring | -1.241 |
| NCc1ccccc1OCc1ccccn1 + chlorine (ClCl) = NCc1ccccc1OCc1cccc(Cl)n1 + hydrogen chloride (Cl) | chlorination of the aromatic ring | -1.334 |
| NCc1ccccc1OCc1ccccn1 + nitric acid (O[N+](=O)[O-]) = NCc1c(OCc2ccccn2)cccc1[N+](=O)[O-] + water (O) | nitration of the aromatic ring with nitric acid | -1.242 |
| NCc1cnc(O)[nH]1 + methane (C) = methylamine (CN) + Cc1cnc(O)[nH]1 | exchange of groups with methane | 0.235 |
| NCc1cnc(O)[nH]1 + chlorine (ClCl) = NC(Cl)c1cnc(O)[nH]1 + hydrogen chloride (Cl) | chlorination of a saturated carbon | -1.477 |